Geometry and vibrations, calculated (gas phase, Å, at the energy minimum):

CC(=O)OC/C=C/O, C5H8O3

16
CC(=O)OC/C=C/O C5H8O3
C 2.0739 -0.2014 2.0264
H 0.8425 0.6576 -1.6314
O 0.9682 -0.6004 -0.0036
H -2.0878 -1.3574 -1.7590
C 0.2581 -0.1409 -1.1791
C -1.1255 0.3090 -0.8707
O 1.1980 1.5454 0.6215
H 2.5884 0.5904 2.5591
H 1.3282 -0.6534 2.6784
H -1.2472 1.2461 -0.3418
O -3.4847 -0.1025 -1.0215
C 1.3822 0.3715 0.8256
H 0.2476 -1.0052 -1.8376
H -3.5288 0.7386 -0.5592
H 2.7694 -0.9806 1.7270
C -2.1827 -0.4170 -1.2342

Vibrational wavenumbers, cm⁻¹: 49, 62, 85, 134, 210, 249, 334, 360, 463, 491, 566, 612, 677, 838, 852, 961, 976, 996, 1054, 1073, 1127, 1159, 1254, 1288, 1310, 1346, 1388, 1409, 1429, 1482, 1488, 1494, 1722, 1793, 3066, 3081, 3141, 3144, 3177, 3181, 3202, 3822
Zero-point energy: 80.8 kcal/mol
Entropy at 298.15 K (vibrations below 60 cm^-1 counted as 60): 395.2 J/(mol K)
Rotational constants (GHz): 4.962, 0.898, 0.882

CC(=O)OC/C=C\O, C5H8O3

16
CC(=O)OC/C=C\O C5H8O3
O -0.4189 -1.3890 -2.1146
H 1.4156 2.5319 0.6827
C 0.4037 -1.9870 -1.2374
C -0.5329 -0.9769 0.8519
C 0.3352 2.6052 0.5749
O -0.7272 1.0328 -0.8924
H -1.4827 -0.8856 0.3285
H -0.7085 -1.3937 1.8381
C 0.4364 -1.8109 0.0915
O -0.0466 0.3655 1.1430
C -0.2058 1.2668 0.1779
H 0.0891 3.3362 -0.1864
H -0.7525 -0.5633 -1.7206
H -0.0748 2.9007 1.5374
H 1.0794 -2.6814 -1.7182
H 1.1905 -2.3513 0.6439

Vibrational wavenumbers, cm⁻¹: 36, 83, 110, 178, 225, 309, 340, 424, 557, 613, 660, 688, 720, 768, 864, 967, 978, 981, 1051, 1062, 1076, 1172, 1279, 1293, 1323, 1392, 1423, 1436, 1459, 1480, 1488, 1511, 1697, 1765, 3069, 3085, 3145, 3150, 3185, 3187, 3211, 3573
Zero-point energy: 81.5 kcal/mol
Entropy at 298.15 K (vibrations below 60 cm^-1 counted as 60): 380.2 J/(mol K)
Rotational constants (GHz): 3.737, 1.436, 1.155

CC(=O)OC/C=C\S, C5H8O2S

16
CC(=O)OC/C=C\S C5H8O2S
H -0.8576 -1.7765 -1.3008
H -1.3925 -0.9170 0.1552
C 0.9157 -0.4031 0.9407
C -0.7241 -0.8803 -0.7005
O 0.0873 0.1266 1.6411
H 2.9497 0.0537 0.5476
H -1.7592 0.9734 1.0894
C 2.3726 -0.5170 1.2725
H -0.4881 0.3370 -2.5142
S -2.5240 1.7416 0.2999
C -1.6880 1.3995 -1.1996
H -1.8249 2.1867 -1.9294
H 2.6885 -1.5552 1.2042
C -0.9472 0.3349 -1.5336
O 0.6458 -0.9730 -0.2426
H 2.5464 -0.1314 2.2702

Vibrational wavenumbers, cm⁻¹: 37, 52, 97, 116, 182, 284, 321, 384, 412, 517, 541, 611, 654, 702, 769, 864, 965, 978, 990, 998, 1059, 1074, 1117, 1260, 1277, 1311, 1382, 1407, 1422, 1480, 1488, 1506, 1656, 1783, 2671, 3068, 3091, 3144, 3147, 3166, 3184, 3186
Zero-point energy: 77.7 kcal/mol
Entropy at 298.15 K (vibrations below 60 cm^-1 counted as 60): 401.2 J/(mol K)
Rotational constants (GHz): 3.098, 1.010, 0.835

CC(=O)OC/C=C/S(C)(=O)=O, C6H10O4S

21
CC(=O)OC/C=C/S(C)(=O)=O C6H10O4S
H 2.5307 -2.0572 0.9066
H -2.7295 -0.2417 -1.5128
C 0.5522 1.2585 1.5758
C 1.9117 -2.1408 1.7963
H 1.4183 -3.1051 1.8318
O -0.2895 -1.1969 2.0508
O -0.0223 0.9967 -3.3550
H -0.8856 2.2794 0.2608
H -1.5186 -1.1870 -2.4422
H 0.6577 -0.1254 -0.8698
C 0.8809 -1.0543 1.8172
S -0.9290 1.0856 -2.2487
H 2.5613 -2.0298 2.6626
H -2.6317 -0.0823 -3.2930
C -0.0298 0.7052 -0.7927
H -0.1610 1.1384 2.3908
O -1.6799 2.2850 -2.0190
O 1.4442 0.1462 1.5461
H 1.1765 2.1272 1.7771
C -2.0715 -0.2542 -2.3765
C -0.1851 1.4524 0.2941

Vibrational wavenumbers, cm⁻¹: 35, 46, 55, 79, 97, 155, 188, 210, 232, 301, 314, 324, 406, 414, 504, 516, 575, 624, 674, 736, 790, 848, 863, 952, 976, 976, 988, 1023, 1062, 1073, 1125, 1174, 1228, 1268, 1310, 1317, 1353, 1378, 1406, 1422, 1461, 1462, 1473, 1481, 1488, 1701, 1810, 3061, 3067, 3069, 3121, 3143, 3166, 3172, 3178, 3183, 3204
Zero-point energy: 101.9 kcal/mol
Entropy at 298.15 K (vibrations below 60 cm^-1 counted as 60): 470.1 J/(mol K)
Rotational constants (GHz): 1.906, 0.469, 0.443

CC(=O)OC/C=C\S(C)(=O)=O, C6H10O4S

21
CC(=O)OC/C=C\S(C)(=O)=O C6H10O4S
H 2.5116 2.7267 -1.5038
H 3.5982 1.3580 -1.1285
H -1.8012 0.9637 -0.2208
O -1.8298 -0.8453 1.9317
H 1.4105 -1.2169 1.7750
H -3.5003 0.7443 0.3217
H -2.9748 0.0708 -1.2470
C 1.6451 1.2333 -0.2730
H 3.2467 2.5632 0.1023
C -0.8890 -1.7960 -0.3127
C 0.9487 -0.6142 0.9965
C -2.6702 0.3102 -0.2319
O 0.4912 1.5095 -0.4852
H 0.2034 0.0338 1.4403
C 0.3877 -1.5015 -0.0704
O -3.3300 -2.1231 0.4183
O 2.0289 0.1658 0.4520
C 2.8281 2.0213 -0.7442
H -1.1768 -2.4610 -1.1151
H 1.1350 -1.9568 -0.7120
S -2.2631 -1.1859 0.6066

Vibrational wavenumbers, cm⁻¹: 37, 52, 67, 81, 92, 165, 202, 227, 260, 307, 318, 354, 391, 454, 476, 532, 594, 620, 671, 713, 740, 814, 859, 971, 982, 989, 1001, 1021, 1070, 1073, 1087, 1175, 1226, 1276, 1311, 1357, 1369, 1370, 1407, 1422, 1459, 1471, 1481, 1488, 1494, 1686, 1795, 3056, 3067, 3099, 3144, 3150, 3164, 3174, 3183, 3186, 3200
Zero-point energy: 102.1 kcal/mol
Entropy at 298.15 K (vibrations below 60 cm^-1 counted as 60): 464.8 J/(mol K)
Rotational constants (GHz): 2.259, 0.514, 0.476

CC(=O)OC/C=C\c1ccc(C#N)cc1, C12H11NO2

26
CC(=O)OC/C=C\c1ccc(C#N)cc1 C12H11NO2
C 0.6420 -1.9408 0.0606
C -0.6115 0.6638 1.1964
C 0.0690 -2.7581 -2.0739
H 1.3090 2.7839 -0.6446
C 0.0240 -2.4367 -3.5370
H 0.3003 0.5368 -0.7493
H -1.4526 1.1510 3.1109
C -0.8392 1.5039 2.2930
C -0.7062 -1.8061 0.6945
H 1.3306 -1.1823 0.4206
C 0.7175 2.4148 0.1804
C -0.2835 2.7707 2.3527
H -0.7500 -1.6900 -3.7081
O -0.3237 -3.7762 -1.5662
H -0.4559 3.4091 3.2067
N 1.5573 5.5944 1.3989
O 0.6003 -1.7371 -1.3708
C 1.0865 4.5372 1.3495
C -1.2193 -0.6750 1.1984
H 1.0488 -2.9303 0.2536
C 0.5055 3.2273 1.2947
C 0.1595 1.1456 0.1320
H 0.9715 -2.0162 -3.8627
H -1.2906 -2.7128 0.7674
H -2.1792 -0.7414 1.6980
H -0.2100 -3.3354 -4.0958

Vibrational wavenumbers, cm⁻¹: 30, 46, 55, 71, 77, 105, 133, 154, 208, 236, 327, 367, 383, 397, 416, 443, 535, 546, 576, 599, 608, 653, 668, 726, 743, 789, 832, 861, 862, 881, 962, 983, 1003, 1006, 1010, 1040, 1059, 1073, 1095, 1135, 1198, 1214, 1229, 1258, 1270, 1314, 1322, 1347, 1394, 1414, 1433, 1450, 1481, 1489, 1504, 1547, 1600, 1657, 1691, 1802, 2279, 3066, 3091, 3143, 3150, 3154, 3183, 3186, 3196, 3201, 3210, 3214
Zero-point energy: 127.8 kcal/mol
Entropy at 298.15 K (vibrations below 60 cm^-1 counted as 60): 504.6 J/(mol K)
Rotational constants (GHz): 1.464, 0.255, 0.225